# Calculated enthalpies of isomers (isolated molecules, 298.15 K)

## C13H22N4O3S (±4 kJ/mol)

isomer,ΔH relative to the lowest isomer listed (kJ/mol)
O=S(=O)(N[C@]12CCCCC[C@H]1CCCCC2)c1nnno1,243.3
N#CNN[C@@]12CCC[C@@H](NS(=O)(=O)C3CCCCC3)[C@@H]1O2,177.8
CC[C@@]1(N)[C@@H](SC)CC[C@@H]2OCN(COc3ncon3)[C@H]21,163.8
O=S(=O)(NC1CCCCCCC1)[C@@H]1OCCc2nn[nH]c21,132.0
O=S(=O)(Nc1nn[nH]c1CCO)[C@@H]1CCC[C@@H]2CC[C@@H]2C1,123.7
CC(C)N(C(=O)N[C@@H]1SCC[C@H]1[C@@H](C)CO)c1cnno1,79.4
N#C[C@@H]1OCC[C@@H]1S(=O)(=O)N[C@@H]1NCC[C@@H]2CNCC[C@H]21,62.7
CC(C)(C)[C@@H]1C[C@H](S(C)(=O)=O)C[C@@H]1NC(=O)n1ccnn1,0.0

## C6H11O2P (±1.7 kJ/mol)

isomer,ΔH relative to the lowest isomer listed (kJ/mol)
O=C(O)C[P@@H]CC1CC1,16.7
CP(C)CC(=O)CC=O,0.0

## C4H6BrNO2 (±0.8 kJ/mol)

isomer,ΔH relative to the lowest isomer listed (kJ/mol)
CC(=O)N[C@@H]1O[C@H]1Br,10.6
CC(=O)N[C@@H]1O[C@@H]1Br,0.0

## C11H16O (±0.9 kJ/mol)

isomer,ΔH relative to the lowest isomer listed (kJ/mol)
O=C[C@@H]1C=CCC[C@@H]1C1CCC1,2.6
O=C[C@@H]1C=CCC[C@H]1C1CCC1,0.0

## C8H12O3 (±2 kJ/mol)

isomer,ΔH relative to the lowest isomer listed (kJ/mol)
CC#CC[C@@H](OC)OC(C)=O,70.5
CO[C@@H]1C[C@@H](C2CC2)C(=O)O1,0.0

## C7H11NO2 (±0.8 kJ/mol)

isomer,ΔH relative to the lowest isomer listed (kJ/mol)
N/C=C/C(=O)OCC1CC1,16.3
N/C=C\C(=O)OCC1CC1,0.0

## C5H8F3O4P (±1 kJ/mol)

isomer,ΔH relative to the lowest isomer listed (kJ/mol)
O=P(O)(O)[C@@H]1C[C@H](C(F)(F)F)CO1,4.1
O=P(O)(O)[C@@H]1C[C@@H](C(F)(F)F)CO1,0.0

## C14H21ClN2O2 (±1.2 kJ/mol)

isomer,ΔH relative to the lowest isomer listed (kJ/mol)
CO[C@@]1(NCc2ccccc2Cl)NCC[C@H]1CCO,14.0
CO[C@@]1(NCc2ccccc2Cl)NCC[C@@H]1CCO,0.0